**Reaction energies, calculated (gas phase, 298.15 K, from a machine-learned potential, ±0.03 eV)**

reaction,type,reaction enthalpy (eV)
CC(=O)Nc1cocc1C(C)C + ClCl ⇌ CC(=O)Nc1coc(Cl)c1C(C)C + Cl,chlorination of the aromatic ring,-1.155
CC(=O)Nc1cocc1C(C)C + ClCl ⇌ CC(C)c1cocc1NC(=O)CCl + Cl,chlorination of a saturated carbon,-1.183
CC(=O)Nc1cocc1C(F)(F)F + O[N+](=O)[O-] ⇌ CC(=O)Nc1coc([N+](=O)[O-])c1C(F)(F)F + O,nitration of the aromatic ring with nitric acid,-0.897
CC(=O)Nc1cocc1C(N)=O + C ⇌ CC(=O)Nc1cocc1C + NC=O,exchange of groups with methane,0.566
CC(=O)Nc1cocc1C1CC1 + ClCl ⇌ CC(=O)Nc1coc(Cl)c1C1CC1 + Cl,chlorination of the aromatic ring,-1.188
CC(=O)Nc1cocc1C1CC1 + ClCl ⇌ CC(=O)Nc1c(C2CC2)coc1Cl + Cl,chlorination of the aromatic ring,-1.066
CC(=O)Nc1cocc1C=O + O ⇌ CC(=O)Nc1cocc1C(O)O,hydration of the carbonyl group,-0.057
CC(=O)Nc1cocc1C=O + O ⇌ CC(=O)O + Nc1cocc1C=O,hydrolysis of the C(=O)-N bond,0.443
CC(=O)Nc1cocc1CO ⇌ CC(=O)Nc1cocc1C=O + [H][H],loss of hydrogen from the alcohol,0.529
CC(=O)Nc1cocc1CO + O ⇌ CC(=O)O + Nc1cocc1CO,hydrolysis of the C(=O)-N bond,0.266
CC(=O)Nc1cocc1F + ClCl ⇌ CC(=O)Nc1coc(Cl)c1F + Cl,chlorination of the aromatic ring,-1.093
CC(=O)Nc1cocc1F + ClCl ⇌ CC(=O)Nc1c(F)coc1Cl + Cl,chlorination of the aromatic ring,-0.980
CC(=O)Nc1cocc1O + ClCl ⇌ CC(=O)Nc1coc(Cl)c1O + Cl,chlorination of the aromatic ring,-1.147
CC(=O)Nc1cocc1O + C ⇌ CC + O=CNc1cocc1O,exchange of groups with methane,0.395